Isomers (computed, gas phase, 298.15 K)

C9H13NO (±0.5 kcal/mol):

{"isomer": "C#CCCOC(=N)CC(=C)C", "relative_enthalpy_kcal_per_mol": 58.2}
{"isomer": "C=C(C)CC(=O)/N=C/C1CC1", "relative_enthalpy_kcal_per_mol": 39.5}
{"isomer": "CC[C@H]1C[C@H](C#N)CCC1=O", "relative_enthalpy_kcal_per_mol": 0.0}

C12H23NO (±0.2 kcal/mol):

{"isomer": "CCO[C@H]1CCC[C@@H]2CNCCC[C@H]21", "relative_enthalpy_kcal_per_mol": 0.0}
{"isomer": "CCO[C@H]1CCC[C@H]2CNCCC[C@@H]21", "relative_enthalpy_kcal_per_mol": 1.1}
{"isomer": "CCO[C@H]1CCC[C@@H]2CNCCC[C@@H]21", "relative_enthalpy_kcal_per_mol": 1.9}
{"isomer": "CCO[C@H]1CCC[C@H]2CNCCC[C@H]21", "relative_enthalpy_kcal_per_mol": 1.8}

C5H8O (±0.3 kcal/mol):

{"isomer": "C=CC(=C)CO", "relative_enthalpy_kcal_per_mol": 8.8}
{"isomer": "CC#CCOC", "relative_enthalpy_kcal_per_mol": 31.8}
{"isomer": "C=C[C@H]1O[C@@H]1C", "relative_enthalpy_kcal_per_mol": 17.6}
{"isomer": "C=CC(=C)OC", "relative_enthalpy_kcal_per_mol": 12.6}
{"isomer": "C=C(O)/C=C/C", "relative_enthalpy_kcal_per_mol": 0.0}
{"isomer": "CC#CCCO", "relative_enthalpy_kcal_per_mol": 18.7}

C7H11NO3S (±0.2 kcal/mol):

{"isomer": "CS(=O)(=O)[C@H]1C[C@H]1/C=C/C(N)=O", "relative_enthalpy_kcal_per_mol": 2.0}
{"isomer": "CS(=O)(=O)[C@H]1C[C@@H]1/C=C\\C(N)=O", "relative_enthalpy_kcal_per_mol": 0.0}
{"isomer": "CS(=O)(=O)[C@H]1C[C@@H]1/C=C/C(N)=O", "relative_enthalpy_kcal_per_mol": 0.1}
{"isomer": "CS(=O)(=O)[C@H]1C[C@H]1/C=C\\C(N)=O", "relative_enthalpy_kcal_per_mol": 1.6}

C9H18N2 (±0.5 kcal/mol):

{"isomer": "C=CC1CCN(N(C)C)CC1", "relative_enthalpy_kcal_per_mol": 29.8}
{"isomer": "CCN1CCN(C2CC2)CC1", "relative_enthalpy_kcal_per_mol": 19.0}
{"isomer": "CN(C)[C@H]1CCN(C2CC2)C1", "relative_enthalpy_kcal_per_mol": 25.5}
{"isomer": "NN[C@H]1CC[C@H]2CCCC[C@@H]21", "relative_enthalpy_kcal_per_mol": 1.3}
{"isomer": "C=CN1CCN(C(C)C)CC1", "relative_enthalpy_kcal_per_mol": 9.2}
{"isomer": "C1CC[C@H]2NCC[C@@H]2CNC1", "relative_enthalpy_kcal_per_mol": 0.0}
{"isomer": "CN(C)N1CC[C@H](C2CC2)C1", "relative_enthalpy_kcal_per_mol": 41.3}
{"isomer": "C[C@H]1CC[C@H](NC2CCC2)N1", "relative_enthalpy_kcal_per_mol": 8.8}

C10H14N5OP (±0.7 kcal/mol):

{"isomer": "CP(C)n1cnc2cc(NN)c(C(N)=O)cc21", "relative_enthalpy_kcal_per_mol": 0.0}
{"isomer": "C[C@H](Nc1cc(P(C)C)no1)c1cnncn1", "relative_enthalpy_kcal_per_mol": 69.0}

C8H18N2 (±0.2 kcal/mol):

{"isomer": "CN(C)[C@H]1CC[C@@H](CN)C1", "relative_enthalpy_kcal_per_mol": 0.0}
{"isomer": "CN(C)[C@H]1CC[C@H](CN)C1", "relative_enthalpy_kcal_per_mol": 0.0}

C18H27N3OS (±1 kcal/mol):

{"isomer": "CN[C@H]1OS[C@@H]2CC[C@H](/C=C/c3cnc(C(C)(C)C)cn3)C[C@H]12", "relative_enthalpy_kcal_per_mol": 0.0}
{"isomer": "C=C[C@]1(/C=C/c2cnc(NCSC)o2)CC[C@H]2CCCC[C@@H]2N1", "relative_enthalpy_kcal_per_mol": 6.4}
{"isomer": "CO[C@H]1CCc2c(C[C@@H]3CC[C@H]4CCSC[C@@H]4C3)nnnc2C1", "relative_enthalpy_kcal_per_mol": 4.7}